Heats of reaction, calculated (gas phase, 298.15 K, machine-learned potential, ±3 kJ/mol)

reaction,type,ΔH (kJ/mol),ΔG (kJ/mol),log10 K
C#Cc1cccc(C(=O)NCCO)c1 + ClCl -> C#Cc1cccc(C(=O)NC(Cl)CO)c1 + Cl,chlorination of a saturated carbon,-133,-131,22.9
C#Cc1cccc(C(=O)NCCO)c1 + O[N+](=O)[O-] -> C#Cc1cc(C(=O)NCCO)cc([N+](=O)[O-])c1 + O,nitration of the aromatic ring with nitric acid,-119,-113,19.8
C#Cc1cccc(C(=O)NCCO)c1 -> C#Cc1cccc(C(=O)NC=C)c1 + O,loss of water,30,-19,3.3
C#Cc1cccc(C(=O)NCCO)c1 -> C#Cc1cccc(C(=O)NCC=O)c1 + [H][H],loss of hydrogen from the alcohol,76,37,-6.5
C#Cc1cccc(C(=O)NCCO)c1 + ClCl -> C#Cc1cccc(C(=O)NCCO)c1Cl + Cl,chlorination of the aromatic ring,-107,-104,18.1
C#Cc1cccc(C(=O)NCCO)c1 + ClCl -> C#Cc1cc(Cl)cc(C(=O)NCCO)c1 + Cl,chlorination of the aromatic ring,-118,-116,20.3
C#Cc1cccc(C(=O)NCCO)c1 + ClCl -> C#Cc1cccc(C(=O)NCC(O)Cl)c1 + Cl,chlorination of a saturated carbon,-148,-142,24.9
C#Cc1cccc(C(=O)NCCO)c1 + C -> C#C + Cc1cccc(C(=O)NCCO)c1,exchange of groups with methane,31,29,-5.0
O=NC(CS)c1ccco1 + ClCl -> O=NC(Cl)(CS)c1ccco1 + Cl,chlorination of a saturated carbon,-116,-110,19.3
O=NC(CS)c1ccco1 + C -> Cc1ccco1 + O=NCCS,exchange of groups with methane,13,3,-0.5
O=NC(CS)c1ccco1 + ClCl -> O=NC(c1ccco1)C(S)Cl + Cl,chlorination of a saturated carbon,-110,-106,18.6
O=NC(CS)c1ccco1 + O[N+](=O)[O-] -> O=NC(CS)c1occc1[N+](=O)[O-] + O,nitration of the aromatic ring with nitric acid,-110,-102,17.9
O=NC(CS)c1ccco1 + O[N+](=O)[O-] -> O=NC(CS)c1cc([N+](=O)[O-])co1 + O,nitration of the aromatic ring with nitric acid,-108,-100,17.5
O=NC(CS)c1ccco1 + ClCl -> O=NC(CS)c1occc1Cl + Cl,chlorination of the aromatic ring,-110,-106,18.6
O=NC(CS)c1ccco1 + ClCl -> O=NC(CS)c1ccc(Cl)o1 + Cl,chlorination of the aromatic ring,-110,-107,18.8
O=NC(CS)c1ccco1 + C -> CCS + O=NCc1ccco1,exchange of groups with methane,20,10,-1.8